Relaxed molecules, calculated positions (Å). Atoms in no particular order

| atom | x (Å) | y (Å) | z (Å) |
| --- | --- | --- | --- |
| H1 | -1.854 | -1.228 | 0.206 |
| H2 | -0.070 | -3.654 | -0.736 |
| F3 | -1.550 | -3.810 | 0.623 |
| C4 | 1.208 | 2.575 | -1.453 |
| O5 | 0.096 | 3.046 | -2.189 |
| O6 | 1.200 | -1.645 | 0.572 |
| H7 | 0.321 | 2.827 | 0.500 |
| H8 | -0.432 | 2.269 | -2.393 |
| C9 | -0.131 | 0.868 | -0.174 |
| H10 | 1.883 | 3.419 | -1.336 |
| C11 | -1.100 | -1.131 | 0.987 |
| H12 | 1.736 | 1.793 | -2.005 |
| C13 | -0.242 | -3.483 | 0.327 |
| H14 | 0.423 | -4.118 | 0.910 |
| H15 | -1.561 | -1.508 | 1.903 |
| H16 | 0.138 | 0.395 | 1.891 |
| C17 | 0.054 | -2.031 | 0.635 |
| C18 | 0.805 | 2.045 | -0.090 |
| H19 | -1.473 | 0.938 | 1.451 |
| H20 | 1.684 | 1.724 | 0.477 |
| O21 | -0.491 | 0.407 | -1.239 |
| C22 | -0.640 | 0.303 | 1.134 |

SMILES: O=C(CF)CCC(=O)CCO

---

| atom | x (Å) | y (Å) | z (Å) |
| --- | --- | --- | --- |
| O1 | 0.833 | 1.926 | -2.385 |
| C2 | -0.663 | -0.545 | -0.161 |
| C3 | -0.602 | 0.759 | 0.343 |
| H4 | 2.488 | 0.283 | -0.352 |
| H5 | 3.248 | 0.031 | -1.917 |
| F6 | -2.030 | 0.279 | 3.617 |
| C7 | -1.222 | -1.553 | 0.630 |
| C8 | -0.170 | -0.942 | -1.492 |
| H9 | -2.107 | -2.060 | 2.537 |
| C10 | -1.587 | 0.008 | 2.383 |
| C11 | 2.625 | 0.714 | -1.343 |
| H12 | -0.226 | 1.566 | -0.268 |
| N13 | 0.643 | -0.348 | -2.268 |
| C14 | 1.283 | 0.867 | -2.010 |
| H15 | -0.545 | -1.902 | -1.842 |
| C16 | -1.681 | -1.289 | 1.911 |
| H17 | 3.101 | 1.686 | -1.266 |
| H18 | -1.290 | -2.559 | 0.237 |
| C19 | -1.064 | 1.039 | 1.620 |
| H20 | -1.034 | 2.039 | 2.025 |

SMILES: CC(=O)/N=C\c1ccc(F)cc1

---

| atom | x (Å) | y (Å) | z (Å) |
| --- | --- | --- | --- |
| O1 | -0.948 | -0.514 | -0.303 |
| H2 | 0.245 | 2.685 | -2.148 |
| C3 | -0.246 | 1.812 | -1.721 |
| N4 | -1.610 | 2.186 | -1.362 |
| H5 | -2.069 | 2.627 | -2.147 |
| F6 | 2.117 | -2.737 | 1.260 |
| H7 | 0.320 | -3.543 | 1.669 |
| C8 | 0.246 | -1.422 | 1.869 |
| C9 | 0.736 | -2.664 | 1.177 |
| H10 | 0.477 | 2.169 | 0.275 |
| H11 | 1.579 | 1.224 | -0.711 |
| C12 | 0.525 | 1.390 | -0.486 |
| H13 | -2.135 | 1.349 | -1.146 |
| H14 | -0.841 | -1.438 | 1.915 |
| H15 | -0.195 | 1.009 | -2.465 |
| O16 | 0.688 | -0.231 | 1.209 |
| C17 | -0.013 | 0.123 | 0.119 |
| H18 | 0.664 | -1.361 | 2.870 |
| H19 | 0.459 | -2.667 | 0.126 |

SMILES: NCCC(=O)OCCF